# Computed proton affinities of O=[N+]([O-])OC1CC(C(F)(F)F)CO1 (gas phase, 298.15 K, ±0.6 kcal/mol)

ion formed                          atom  proton affinity (kcal/mol)
O=[N+]([O-])OC1CC(C(F)(F)F)C[OH+]1  O     182.0